**Calculated enthalpies of isomers (gas phase, 298.15 K)**

**C17H20 (±0.7 kcal/mol)**

isomer: ΔH relative to the lowest isomer listed (kcal/mol)
C#CC[C@H](C=C)C[C@@H](C=C)c1ccc(C)cc1: 75.7
Cc1ccc([C@@H]2C=C[C@H](C3CCC3)C=C2)cc1: 45.0
CC(C)(C)C(c1ccccc1)c1ccccc1: 8.1
C[C@H](CCc1ccccc1)Cc1ccccc1: 5.9
CCc1c(-c2ccccc2)cccc1C(C)C: 4.6
CC(C)c1cccc(CCc2ccccc2)c1: 3.0
c1ccc2c(CCC3CCCC3)cccc2c1: 2.0
C[C@H](c1ccc2ccccc2c1)C1CCCC1: 0.0

**C8H15N (±0.19 kcal/mol)**

C=C[C@@H]1CC[C@H](N)CC1: 0.9
C=C[C@@H]1CC[C@@H](N)CC1: 0.0

**C5H6N2O (±0.18 kcal/mol)**

CC(=O)/C=N\CC#N: 4.5
CC(=O)/C=N/CC#N: 0.0

**C7H10N2 (±0.4 kcal/mol)**

CN(C)CC#CCC#N: 64.7
N#CC[C@H]1N[C@@H]1C1CC1: 54.0
C#CC[C@H](C#N)CCN: 51.9
CC#C[C@H](N)CCC#N: 46.2
N#CC/N=C/C1CCC1: 45.1
C=C(C)[C@H]1N[C@H]1CC#N: 44.1
C=CCC/N=C/CC#N: 39.0
c1cc2c([nH]1)CCCN2: 12.9
CCNc1cccnc1: 11.1
C[C@H](N)c1ccncc1: 7.2
NCc1cccc(N)c1: 3.5
CCc1ccnc(C)n1: 0.0

**C7H11NO (±0.19 kcal/mol)**

CC(C)/N=C\C=C/C=O: 7.8
CC(C)/N=C\C=C\C=O: 4.5
CC(C)/N=C/C=C\C=O: 3.6
CC(C)/N=C/C=C/C=O: 0.0

**C7H11FO (±0.4 kcal/mol)**

C#CCC[C@H](F)CCO: 29.2
CC(=O)C[C@H](F)C1CC1: 6.3
C=C[C@H](F)CCC(C)=O: 0.0

**C16H24F2N4O2 (±0.3 kcal/mol)**

CO[C@]12C[C@H](C)O[C@H]1CN[C@H](NCc1ccccn1)N[C@@H]2C(F)F: 3.2
CO[C@]12C[C@H](C)O[C@H]1CN[C@@H](NCc1ccccn1)N[C@@H]2C(F)F: 2.8
CO[C@]12C[C@H](C)O[C@H]1CN[C@@H](NCc1ccccn1)N[C@H]2C(F)F: 1.1
CO[C@]12C[C@H](C)O[C@H]1CN[C@H](NCc1ccccn1)N[C@H]2C(F)F: 0.0

**C6H13NOSi (±0.19 kcal/mol)**

CN(C)/C=C\[C@H]([SiH3])C=O: 4.6
CN(C)/C=C/[C@H]([SiH3])C=O: 0.0